Computed conformers (isolated molecules, atoms numbered as in the SMILES, hydrogens last, from a machine-learned potential, ±0.4 kJ/mol)

CC(=O)N/C=C\[C@@H](C=O)c1ccc(C)cc1

conformer: shape, energy above the lowest (kJ/mol)
1: C1-C2-N4-C5 178°; C2-N4-C5-C6 176°; C5-C6-C7-C8 67°; C6-C7-C8-O9 -94°; C6-C7-C10-C11 -50°; hydrogen bond N4-H···O9 2.06 Å, 0.0
2: C1-C2-N4-C5 173°; C2-N4-C5-C6 176°; C5-C6-C7-C8 68°; C6-C7-C8-O9 -94°; C6-C7-C10-C11 132°; hydrogen bond N4-H···O9 2.06 Å, 0.1
3: C1-C2-N4-C5 173°; C2-N4-C5-C6 175°; C5-C6-C7-C8 71°; C6-C7-C8-O9 -96°; C6-C7-C10-C11 31°; hydrogen bond N4-H···O9 2.10 Å, 4.3
4: C1-C2-N4-C5 -174°; C2-N4-C5-C6 -180°; C5-C6-C7-C8 -170°; C6-C7-C8-O9 1°; C6-C7-C10-C11 -50°, 6.7
5: C1-C2-N4-C5 -174°; C2-N4-C5-C6 178°; C5-C6-C7-C8 -170°; C6-C7-C8-O9 1°; C6-C7-C10-C11 -48°, 7.3

CSc1nnsc1Sc1cnc2c(n1)CCCCC2

1: C1-S2-C3-N4 -6°; S6-C7-S8-C9 -114°; C7-S8-C9-C10 -154°, 0.0
2: C1-S2-C3-N4 1°; S6-C7-S8-C9 103°; C7-S8-C9-C10 171°, 0.7
3: C1-S2-C3-N4 -1°; S6-C7-S8-C9 -103°; C7-S8-C9-C10 3°, 1.9
4: C1-S2-C3-N4 0°; S6-C7-S8-C9 -108°; C7-S8-C9-C10 6°, 1.9